Electron affinities of radicals (computed, gas phase, 298.15 K, machine-learned potential, ±0.7 kcal/mol)

radical: anion; electron affinity (kcal/mol)
[O]B(O)c1cccnc1-c1ccc([N+](=O)[O-])cc1: O=[N+]([O-])c1ccc(-c2ncccc2B([O-])O)cc1; 87.5